**Geometry and vibrations of CC(C)C1=C[C@@H](P(C)C)C1, C9H17P, computed (isolated molecules, Å, at the energy minimum)**

Frequencies (harmonic, cm-1): 40, 59, 64, 152, 167, 191, 201, 209, 230, 255, 268, 295, 295, 357, 411, 463, 508, 630, 664, 697, 727, 820, 845, 873, 885, 905, 926, 931, 944, 963, 975, 985, 1006, 1074, 1122, 1126, 1164, 1190, 1206, 1219, 1247, 1276, 1313, 1328, 1338, 1380, 1402, 1418, 1464, 1465, 1476, 1478, 1483, 1495, 1497, 1508, 1517, 1670, 3006, 3024, 3029, 3030, 3033, 3041, 3045, 3096, 3104, 3108, 3111, 3113, 3116, 3117, 3122, 3124, 3190
Zero-point energy: 623.3 kJ/mol
Entropy at 298.15 K (vibrations below 60 cm^-1 counted as 60): 465.9 J/(mol K)
Rotational constants (GHz): 2.156, 0.599, 0.584

27
CC(C)C1=C[C@@H](P(C)C)C1 C9H17P
H 0.5486 -2.5032 -1.0416
H -0.3359 0.9186 1.9247
C 1.3631 -1.0108 0.4291
H -3.1039 0.1757 -2.3360
H 2.2727 0.4876 3.7755
C -2.3792 -0.1247 -1.5796
H 2.2066 1.1839 2.1462
C 1.0268 0.2343 -0.3652
C 0.0297 -0.3477 -1.0528
H -0.8848 2.2057 -1.5493
H -2.5483 -1.1752 -1.3444
C -0.9521 0.1135 -2.0745
H -0.8059 -0.4927 -2.9755
H 3.3688 -0.1038 2.5300
H 0.2801 1.7487 -2.7946
H 2.3500 -1.4338 0.2247
H 1.4426 1.2330 -0.3653
C -0.4013 -0.0444 2.4313
H -1.4332 1.8990 -3.1974
C 0.2158 -1.6982 -0.3862
P 1.1383 -1.0338 2.2594
C -0.7318 1.5776 -2.4283
C 2.3595 0.2638 2.7128
H -0.5882 0.1208 3.4921
H -2.5657 0.4592 -0.6769
H -1.2486 -0.5983 2.0280
H -0.6236 -2.0546 0.2137